**Isomers, calculated (isolated molecules, 298.15 K)**

C14H24N2O4 (±4 kJ/mol)

isomer: relative enthalpy (kJ/mol)
CC(=O)N(C(C)=O)[C@@H]1CC[C@@H](C)C[C@@](CO)(C(N)=O)C1: 0
CCOc1cc(OC)c(OC)c(C(C)(C)[C@@H](O)CN)n1: 236
O=C(OCO[C@@H]1CCOCN1)[C@@H]1C[C@@H]2CC[C@H]2CCN1: 257

C13H17NO (±1 kJ/mol)

CC(=O)NC/C=C\CCc1ccccc1: 0
CC(=O)NC/C=C/CCc1ccccc1: 3

C12H15N5O3 (±1.3 kJ/mol)

CN[C@@H](COC(=O)c1cnco1)[C@H]1CNc2c[nH]nc21: 0
CN[C@@H](COC(=O)c1cnco1)[C@@H]1CNc2c[nH]nc21: 8

C11H17NO (±2 kJ/mol)

NCC[C@@H](CCO)c1ccccc1: 0
COCCCCc1ccc(N)cc1: 16
CO[C@@H](CN)Cc1ccc(C)cc1: 19
COc1ccc(C[C@@H](C)CN)cc1: 20
COc1ccc(CCN(C)C)cc1: 71
C/N=C(\CC(C)(C)C)c1ccco1: 71

C4H6BrN (±1.2 kJ/mol)

C[C@@H](C#N)CBr: 0
C#CCNCBr: 174

C13H21F2N5O4 (±1.4 kJ/mol)

CC(=O)N[C@@]1(N)OCC[C@@]2(N(C)C(F)F)O[C@H](N)[C@H](C)[C@]2(C#N)O1: 0
CC(=O)N[C@@]1(N)OCC[C@@]2(N(C)C(F)F)O[C@@H](N)[C@H](C)[C@]2(C#N)O1: 2
CC(=O)N[C@@]1(N)OCC[C@]2(N(C)C(F)F)O[C@@H](N)[C@@H](C)[C@@]2(C#N)O1: 15

C18H34N2S (±4 kJ/mol)

C1CCCC(SC[C@@H]2NCC[C@@H]3CCNCC[C@@H]32)CCC1: 0
CC(C)(C)N(C[C@@]1(C)CCCC[C@H]2CNCC[C@@H]21)[C@@H]1CS1: 56

C4H8O2S2 (±1.5 kJ/mol)

CSCSCC(=O)O: 0
C[S@@](=O)/C=C(\O)CS: 137
OCSSC[C@@H]1CO1: 160